## Calculated conformers (isolated molecules, atoms numbered as in the SMILES, hydrogens last, machine-learned potential, ±0.1 kcal/mol)

### Nc1cccc(CC[N+](=O)[O-])c1

| conformer | shape | energy above the lowest (kcal/mol) |
| --- | --- | --- |
| 1 | H13-N1-C2-C3 27°; C5-C6-C7-C8 -87°; C6-C7-C8-N9 -62°; C7-C8-N9-O10 123° | 0.00 |
| 2 | H13-N1-C2-C3 -28°; C5-C6-C7-C8 -89°; C6-C7-C8-N9 -64°; C7-C8-N9-O10 -53° | 0.41 |
| 3 | H13-N1-C2-C3 -27°; C5-C6-C7-C8 94°; C6-C7-C8-N9 -62°; C7-C8-N9-O10 -57° | 0.61 |
| 4 | H13-N1-C2-C3 -26°; C5-C6-C7-C8 -90°; C6-C7-C8-N9 180°; C7-C8-N9-O10 -89° | 0.62 |

### NC[C@H]1C[C@]23CNCSC[C@H](Cl)[C@@H]2CN[C@H]3NCS1

| conformer | shape | energy above the lowest (kcal/mol) |
| --- | --- | --- |
| 1 | H20-N1-C2-C3 178°; N1-C2-C3-C4 50°; hydrogen bond N7-H···N1 2.12 Å | 0.00 |
| 2 | H20-N1-C2-C3 62°; N1-C2-C3-C4 165° | 0.00 |
| 3 | H20-N1-C2-C3 -61°; N1-C2-C3-C4 59° | 1.07 |
| 4 | H20-N1-C2-C3 -179°; N1-C2-C3-C4 165° | 2.49 |
| 5 | H20-N1-C2-C3 64°; N1-C2-C3-C4 54° | 2.72 |

### NC[C@H]1C[C@]23CNCSC[C@@H](Cl)[C@H]2CN[C@H]3NCS1

| conformer | shape | energy above the lowest (kcal/mol) |
| --- | --- | --- |
| 1 | H20-N1-C2-C3 -169°; N1-C2-C3-C4 66° | 0.00 |
| 2 | H20-N1-C2-C3 -168°; N1-C2-C3-C4 68° | 1.08 |
| 3 | H20-N1-C2-C3 63°; N1-C2-C3-C4 -179° | 1.12 |
| 4 | H20-N1-C2-C3 -72°; N1-C2-C3-C4 178° | 1.35 |
| 5 | H20-N1-C2-C3 -72°; N1-C2-C3-C4 178° | 2.41 |

### NC[C@H]1C[C@]23CNCSC[C@@H](Cl)[C@H]2CN[C@@H]3NCS1

| conformer | shape | energy above the lowest (kcal/mol) |
| --- | --- | --- |
| 1 | H20-N1-C2-C3 66°; N1-C2-C3-C4 65° | 0.00 |
| 2 | H20-N1-C2-C3 62°; N1-C2-C3-C4 173° | 2.37 |
| 3 | H20-N1-C2-C3 172°; N1-C2-C3-C4 -59° | 2.90 |
| 4 | H20-N1-C2-C3 161°; N1-C2-C3-C4 64° | 3.82 |
| 5 | H20-N1-C2-C3 171°; N1-C2-C3-C4 170° | 4.84 |

### OCCNNc1scc(O)c1CNO

| conformer | shape | energy above the lowest (kcal/mol) |
| --- | --- | --- |
| 1 | H15-O1-C2-C3 -59°; O1-C2-C3-N4 56°; C2-C3-N4-N5 76°; C3-N4-N5-C6 -45°; N4-N5-C6-S7 100°; hydrogen bond O10-H···O14 2.02 Å; hydrogen bond O14-H···O1 2.16 Å | 0.00 |
| 2 | H15-O1-C2-C3 43°; O1-C2-C3-N4 -73°; C2-C3-N4-N5 71°; C3-N4-N5-C6 -168°; N4-N5-C6-S7 -105° | 3.15 |
| 3 | H15-O1-C2-C3 55°; O1-C2-C3-N4 -60°; C2-C3-N4-N5 -76°; C3-N4-N5-C6 146°; N4-N5-C6-S7 -13°; hydrogen bond O10-H···O14 1.90 Å | 3.75 |
| 4 | H15-O1-C2-C3 -48°; O1-C2-C3-N4 75°; C2-C3-N4-N5 -68°; C3-N4-N5-C6 155°; N4-N5-C6-S7 -19° | 4.61 |
| 5 | H15-O1-C2-C3 -64°; O1-C2-C3-N4 79°; C2-C3-N4-N5 -169°; C3-N4-N5-C6 160°; N4-N5-C6-S7 127°; hydrogen bond O1-H···O14 1.94 Å | 5.63 |

### C=C(C#CC)CO/C=C/[Si](C)(C)C

| conformer | shape | energy above the lowest (kcal/mol) |
| --- | --- | --- |
| 1 | C1-C2-C6-O7 -5°; C2-C6-O7-C8 -82°; C6-O7-C8-C9 7°; C8-C9-Si10-C11 3° | 0.00 |
| 2 | C1-C2-C6-O7 -119°; C2-C6-O7-C8 -177°; C6-O7-C8-C9 -1°; C8-C9-Si10-C11 -1° | 0.78 |
| 3 | C1-C2-C6-O7 -119°; C2-C6-O7-C8 -177°; C6-O7-C8-C9 -1°; C8-C9-Si10-C11 0° | 0.79 |
| 4 | C1-C2-C6-O7 -117°; C2-C6-O7-C8 -175°; C6-O7-C8-C9 -1°; C8-C9-Si10-C11 -119° | 0.81 |
| 5 | C1-C2-C6-O7 0°; C2-C6-O7-C8 -180°; C6-O7-C8-C9 0°; C8-C9-Si10-C11 179° | 1.14 |